Vibrations, calculated (isolated molecules, harmonic)

**O[C@@H]1C[C@H]2C[C@@H]3CCCC[C@H]3[C@]21OC[C@H]1C[C@H]2COCC[C@H]21, C19H30O3**

Frequencies (harmonic, cm-1): 28, 34, 45, 53, 91, 114, 125, 150, 171, 178, 209, 229, 269, 288, 294, 315, 328, 345, 357, 398, 399, 411, 415, 447, 450, 453, 486, 504, 516, 538, 578, 642, 674, 690, 721, 775, 785, 806, 818, 823, 853, 858, 868, 876, 885, 892, 898, 933, 940, 951, 961, 970, 988, 1006, 1012, 1034, 1048, 1060, 1064, 1064, 1074, 1080, 1094, 1105, 1116, 1120, 1128, 1139, 1144, 1148, 1159, 1165, 1169, 1187, 1193, 1206, 1222, 1232, 1237, 1243, 1244, 1258, 1264, 1274, 1276, 1280, 1292, 1300, 1305, 1308, 1313, 1322, 1332, 1338, 1341, 1348, 1354, 1364, 1372, 1377, 1384, 1387, 1392, 1397, 1399, 1409, 1420, 1431, 1440, 1475, 1479, 1487, 1491, 1492, 1495, 1496, 1501, 1505, 1509, 1513, 2975, 2976, 2978, 2999, 3012, 3015, 3020, 3021, 3027, 3030, 3043, 3049, 3055, 3057, 3065, 3066, 3067, 3075, 3078, 3083, 3084, 3088, 3088, 3092, 3104, 3105, 3122, 3124, 3127, 3784
Zero-point energy: 294.6 kcal/mol
Entropy at 298.15 K (vibrations below 60 cm^-1 counted as 60): 593.1 J/(mol K)
Rotational constants (GHz): 0.440, 0.192, 0.157

**O=C(CC1CC1)OC[SiH3], C6H12O2Si**

Frequencies (harmonic, cm-1): 21, 55, 66, 91, 121, 172, 192, 272, 317, 358, 420, 514, 588, 619, 689, 775, 790, 818, 853, 865, 906, 932, 941, 960, 966, 979, 1008, 1042, 1053, 1077, 1135, 1160, 1199, 1201, 1234, 1246, 1272, 1311, 1365, 1443, 1464, 1477, 1482, 1523, 1803, 2258, 2267, 2271, 3044, 3048, 3087, 3096, 3143, 3148, 3184, 3230, 3243
Zero-point energy: 105.5 kcal/mol
Entropy at 298.15 K (vibrations below 60 cm^-1 counted as 60): 437.7 J/(mol K)
Rotational constants (GHz): 4.565, 0.492, 0.467

**O=Cc1cncc(Nc2ncno2)c1, C8H6N4O2**

Frequencies (harmonic, cm-1): 35, 54, 92, 112, 195, 201, 245, 300, 332, 334, 437, 444, 455, 544, 622, 629, 680, 713, 756, 765, 833, 897, 900, 927, 953, 964, 966, 1015, 1022, 1036, 1043, 1173, 1187, 1212, 1252, 1269, 1304, 1313, 1350, 1419, 1459, 1506, 1530, 1605, 1636, 1644, 1669, 1760, 2946, 3143, 3173, 3235, 3272, 3639
Zero-point energy: 88.9 kcal/mol
Entropy at 298.15 K (vibrations below 60 cm^-1 counted as 60): 442.5 J/(mol K)
Rotational constants (GHz): 1.339, 0.420, 0.320